Tautomeric equilibria (calculated, gas phase, 298.15 K, from a machine-learned potential, ±0.6 kcal/mol)

tautomer A: tautomer B; ΔH (A to B) (kcal/mol); ΔG (A to B) (kcal/mol); B at equilibrium (%)
COC(=O)C(CCC=O)C[N+](=O)[O-]: COC(=O)C(C=[N+]([O-])O)CC=CO; 22.0; 22.8; <1
COC(=O)C(CCC=O)C[N+](=O)[O-]: COC(O)=C(C=[N+]([O-])O)CCC=O; 24.5; 24.7; <1
COC(=O)C(CCC=O)C[N+](=O)[O-]: COC(O)=C(C=[N+]([O-])O)CC=CO; 39.0; 38.9; <1
COC(=O)C(CCC=O)C[N+](=O)[O-]: COC(O)=C(CC=CO)C[N+](=O)[O-]; 31.1; 31.0; <1
CC(=O)NCC(=O)C(=O)CC(=O)O: CC(=O)N=CC(O)=C(O)CC(=O)O; 11.6; 13.7; <1
CC(=O)NCC(=O)C(=O)CC(=O)O: C=C(O)NCC(=O)C(=O)CC(=O)O; 24.6; 25.5; <1
CC(=O)NCC(=O)C(=O)CC(=O)O: C=C(O)NCC(=O)C(O)=CC(=O)O; 21.1; 23.2; <1
CC(=O)NCC(=O)C(=O)CC(=O)O: C=C(O)NCC(=O)C(=O)C=C(O)O; 29.9; 32.2; <1